Electron affinities of radicals (calculated, gas phase, 298.15 K, ±0.5 kcal/mol)

radical                              anion                                 electron affinity (kcal/mol)
COC(=O)[CH]C(CC=O)C(=O)O             COC(=O)[CH-]C(CC=O)C(=O)O             64.4
COC(=O)C[C](CC=O)C(=O)O              COC(=O)C[C-](CC=O)C(=O)O              48.9
COC(=O)CC(CC=O)C([O])=O              COC(=O)CC(CC=O)C(=O)[O-]              90.0
FCOc1ncnc([N]CC2Cc3ccnnc3C(Cl)C2)n1  FCOc1ncnc([N-]CC2Cc3ccnnc3C(Cl)C2)n1  82.8
[CH2]C(=O)OCNS(=O)(=O)CS             [CH2-]C(=O)OCNS(=O)(=O)CS             60.2
CC(=O)OC[N]S(=O)(=O)CS               CC(=O)OC[N-]S(=O)(=O)CS               86.4
CC(=O)OCNS(=O)(=O)[CH]S              CC(=O)OCNS(=O)(=O)[CH-]S              53.7
CC(=O)OCNS(=O)(=O)C[S]               CC(=O)OCNS(=O)(=O)C[S-]               69.8
C=COC(C=CC1CCC1)[N]C(C)=O            C=COC(C=CC1CCC1)[N-]C(C)=O            72.3
[CH2]C(=O)NC(C=CC1CCC1)OC=C          C=COC(C=CC1CCC1)NC([CH2-])=O          45.9
[CH2]S(=O)(=O)c1ccnc(CN)c1           [CH2-]S(=O)(=O)c1ccnc(CN)c1           62.9
CS(=O)(=O)c1ccnc(C[NH])c1            CS(=O)(=O)c1ccnc(C[NH-])c1            35.5
COC([CH]S(C)=O)=NCc1ccco1            COC([CH-]S(C)=O)=NCc1ccco1            58.4
[CH2]S(=O)CC(=NCc1ccco1)OC           [CH2-]S(=O)CC(=NCc1ccco1)OC           47.7
[O]c1ccccc1C=O                       O=Cc1ccccc1[O-]                       67.3
[NH]N1CCC(C(=O)O)C1                  [NH-]N1CCC(C(=O)O)C1                  9.8
NN1CC[C](C(=O)O)C1                   NN1CC[C-](C(=O)O)C1                   38.7
NN1CCC(C([O])=O)C1                   NN1CCC(C(=O)[O-])C1                   85.0
[NH]C(=O)C(=Cc1cccnn1)C1CCCO1        [NH-]C(=O)C(=Cc1cccnn1)C1CCCO1        79.0
C[C](C=O)C1CC1                       C[C-](C=O)C1CC1                       34.3